Conformers, calculated (isolated molecules, atoms numbered as in the SMILES, hydrogens last, ±0.4 kJ/mol):

CC(=O)O[C@@H]1NC(=O)[C@@H]1C(C)=O:

conformer: shape | relative energy (kJ/mol)
1: C1-C2-O4-C5 -179°; C2-O4-C5-N6 -71°; C7-C9-C10-C11 -14° | 0.0
2: C1-C2-O4-C5 -173°; C2-O4-C5-N6 178°; C7-C9-C10-C11 69° | 2.8
3: C1-C2-O4-C5 -172°; C2-O4-C5-N6 -179°; C7-C9-C10-C11 65° | 3.0
4: C1-C2-O4-C5 -176°; C2-O4-C5-N6 167°; C7-C9-C10-C11 132° | 4.9
5: C1-C2-O4-C5 179°; C2-O4-C5-N6 -66°; C7-C9-C10-C11 100° | 11.0

CC(=O)O[C@@H]1NC(=O)[C@H]1C(C)=O:

1: C1-C2-O4-C5 -179°; C2-O4-C5-N6 -70°; C7-C9-C10-C11 -77° | 0.0
2: C1-C2-O4-C5 -176°; C2-O4-C5-N6 -69°; C7-C9-C10-C11 -75° | 0.0
3: C1-C2-O4-C5 177°; C2-O4-C5-N6 170°; C7-C9-C10-C11 -93° | 8.8